# Calculated reaction enthalpies from bond strengths (gas phase, 298.15 K, bond dissociation enthalpies in kcal/mol, ±0.5 kcal/mol)

FPCOC(F)(F)F + N → NF + FC(F)(F)OCP: ΔH 70.6 kcal/mol
  broken: F-P in FPCOC(F)(F)F 115.6, N-H in N 107.2
  formed: F-N in NF 69.7, P-H in FC(F)(F)OCP 82.5

CSCC(=N)OCCC(=O)O + C → CO + CSCC(=N)OCCC=O: ΔH 32.4 kcal/mol
  broken: O-C in CSCC(=N)OCCC(=O)O 109.6, C-H in C 104.7
  formed: O-C in CO 91.8, C-H in CSCC(=N)OCCC=O 90.1